Conformers (computed, gas phase, atoms numbered as in the SMILES, hydrogens last, machine-learned potential, ±0.4 kJ/mol):

**O=C(O)/C=C\[C@H]1C[C@H]1[C@@H]1CO1**

conformer: shape, energy above the lowest (kJ/mol)
1: O1-C2-O3-H12 0°; O1-C2-C4-C5 -1°; C4-C5-C6-C7 146°; C7-C8-C9-C10 -130°, 0.00
2: O1-C2-O3-H12 0°; O1-C2-C4-C5 -180°; C4-C5-C6-C7 149°; C7-C8-C9-C10 -129°, 6.56
3: O1-C2-O3-H12 -171°; O1-C2-C4-C5 -126°; C4-C5-C6-C7 -168°; C7-C8-C9-C10 -151°; hydrogen bond O3-H···O11 1.85 Å, 11.82

**CN(C(N)=O)c1ncnc(C(F)F)c1Cl**

1: C1-N2-C3-N4 176°; N2-C3-N4-H19 -31°; C1-N2-C6-N7 -137°; N9-C10-C11-F12 -115°; hydrogen bond N4-H···N7 2.01 Å, 0.00
2: C1-N2-C3-N4 -176°; N2-C3-N4-H19 173°; C1-N2-C6-N7 136°; N9-C10-C11-F12 8°; hydrogen bond N4-H···N7 2.02 Å, 4.72
3: C1-N2-C3-N4 -24°; N2-C3-N4-H19 -170°; C1-N2-C6-N7 -32°; N9-C10-C11-F12 -126°, 8.33
4: C1-N2-C3-N4 -23°; N2-C3-N4-H19 18°; C1-N2-C6-N7 -34°; N9-C10-C11-F12 -127°, 10.43
5: C1-N2-C3-N4 -153°; N2-C3-N4-H19 174°; C1-N2-C6-N7 34°; N9-C10-C11-F12 -116°, 10.72

**N#Cc1ccc([C@H]2COC(=O)[C@H]2Br)cc1**

1: C5-C6-C7-C8 -174°, 0.00
2: C5-C6-C7-C8 -37°, 2.60

**N#Cc1ccc([C@H]2COC(=O)[C@@H]2Br)cc1**

1: C5-C6-C7-C8 -34°, 0.00
2: C5-C6-C7-C8 -116°, 6.28

**O=C/C=C/C=C\c1cccs1**

1: O1-C2-C3-C4 179°; C3-C4-C5-C6 173°; C5-C6-C7-C8 -34°, 0.00
2: O1-C2-C3-C4 -1°; C3-C4-C5-C6 -172°; C5-C6-C7-C8 30°, 7.10
3: O1-C2-C3-C4 -179°; C3-C4-C5-C6 -50°; C5-C6-C7-C8 -180°, 16.32

**O=C/C=C\C=C/c1cccs1**

1: O1-C2-C3-C4 180°; C3-C4-C5-C6 180°; C5-C6-C7-C8 179°, 0.00
2: O1-C2-C3-C4 179°; C3-C4-C5-C6 169°; C5-C6-C7-C8 -33°, 1.41
3: O1-C2-C3-C4 -4°; C3-C4-C5-C6 170°; C5-C6-C7-C8 -33°, 3.32